Dumbbell cut from silicon carbide, C17H50Si17, heated, 1.5 ps at each temperature, calculated

temperature (K)  bonds left from before heating  pieces  outcome
300              100%                            1       holds its shape
700              100%                            1       bends but holds
1100             100%                            1       holds its shape
1600             100%                            1       holds its shape
2200             100%                            1       holds its shape

---

Letter cut from copper, Cu36

Root-mean-square spreads of the atoms along three axes (Å): as cut 4.0 × 3.2 × 0.9, relaxed 2.6 × 2.2 × 1.4

Energy released: 15.4 eV, error not measured

As cut (Å):
Cu (-5.40, 0.03, 1.78); Cu (-5.38, 0.01, 5.41); Cu (-5.36, 0.01, 8.95); Cu (-5.38, 1.78, 0.03); Cu (-5.43, 1.80, 3.59); Cu (-5.41, 1.77, 7.19); Cu (-3.56, -0.02, 0.00); Cu (-3.62, 0.01, 3.58); Cu (-3.59, -0.00, 7.16); Cu (-3.60, 1.76, -1.79); Cu (-3.61, 1.78, 1.82); Cu (-3.56, 1.83, 5.38); Cu (-3.60, 1.82, 9.00); Cu (-1.78, 0.00, 5.42); Cu (-1.77, 0.01, 8.97); Cu (-1.81, 1.77, 3.61); Cu (-1.78, 1.79, 7.21); Cu (0.01, 0.02, 3.58); Cu (-0.01, 1.79, 5.39); Cu (1.80, 0.03, 5.41); Cu (1.83, 1.81, 3.58); Cu (1.79, 1.80, 7.21); Cu (3.58, 0.01, -0.01); Cu (3.61, -0.03, 3.60); Cu (3.58, -0.00, 7.20); Cu (3.61, 1.81, -1.78); Cu (3.61, 1.77, 1.79); Cu (3.60, 1.80, 5.42); Cu (3.57, 1.81, 8.97); Cu (5.38, -0.05, -1.81); Cu (5.40, -0.01, 1.77); Cu (5.40, -0.01, 5.38); Cu (5.37, 0.02, 9.00); Cu (5.40, 1.78, -0.02); Cu (5.36, 1.80, 3.60); Cu (5.43, 1.83, 7.21)

Relaxed (Å):
Cu (-4.30, -0.42, 2.75); Cu (-4.21, -0.26, 5.29); Cu (-3.98, 0.02, 7.75); Cu (-3.48, 2.02, 1.41); Cu (-3.44, 1.52, 3.79); Cu (-3.15, 1.73, 6.28); Cu (-2.09, 0.20, 1.95); Cu (-2.26, -0.93, 4.02); Cu (-2.01, -0.46, 6.42); Cu (-1.05, 1.97, 0.57); Cu (-1.55, 2.73, 2.73); Cu (-2.42, 3.52, 4.82); Cu (-1.83, 1.16, 8.25); Cu (-1.19, 1.31, 4.75); Cu (0.13, 0.74, 6.86); Cu (0.14, 0.80, 2.52); Cu (-1.01, 2.90, 6.71); Cu (-0.29, -1.54, 2.62); Cu (0.07, 3.43, 4.51); Cu (-0.06, -0.87, 4.97); Cu (1.29, 1.24, 4.62); Cu (1.44, 2.85, 6.48); Cu (1.76, -0.67, 1.28); Cu (1.95, -0.96, 3.66); Cu (2.07, -0.59, 6.17); Cu (1.28, 1.55, 0.32); Cu (0.82, 3.11, 2.21); Cu (2.55, 3.18, 4.16); Cu (2.22, 1.04, 8.02); Cu (3.55, 0.71, 0.31); Cu (4.01, -0.52, 2.40); Cu (4.10, -0.58, 4.83); Cu (4.19, -0.31, 7.26); Cu (2.56, 1.42, 2.39); Cu (4.45, 1.55, 3.74); Cu (3.41, 1.54, 5.93)

---

Skateboard cut from silver, Ag50

Root-mean-square spreads of the atoms along three axes (Å): as cut 5.2 × 4.7 × 1.6, relaxed 3.1 × 2.6 × 2.0

Energy released: 27.0 eV, error not measured

---

Starfish cut from calcium oxide, Ca13O13, heated, 1.5 ps at each temperature

| temperature (K) | bonds left from before heating | pieces | outcome |
| --- | --- | --- | --- |
| 300 | 100% | 1 | bends but holds |
| 700 | 98% | 1 | bends but holds |
| 1100 | 95% | 1 | bends but holds |
| 1600 | 72% | 1 | rearranges |
| 2200 | 70% | 1 | loses its order and draws into a ball |